Electron affinities of radicals, calculated (gas phase, 298.15 K, ±0.02 eV)

radical	anion	electron affinity (eV)
C1CC2CCC2C[N]O1	C1CC2CCC2C[N-]O1	0.723
CN(C)[CH]C(=O)c1cccc(N(C)C)c1	CN(C)[CH-]C(=O)c1cccc(N(C)C)c1	1.337
O=C1CCC(c2ccccc2)C[C]1F	O=C1CCC(c2ccccc2)C[C-]1F	1.730
[CH2]C(=O)OC1CCCO1	[CH2-]C(=O)OC1CCCO1	1.864
O=C1[CH]CC(c2ccccc2)CC1F	O=C1[CH-]CC(c2ccccc2)CC1F	2.056
[CH2]C(=O)Oc1ccc([N+](=O)[O-])c(N(C)C)c1	[CH2-]C(=O)Oc1ccc([N+](=O)[O-])c(N(C)C)c1	2.587
COC1=CC(Cl)=N[N]1	COc1cc(Cl)n[n-]1	2.892
CC([O])(O)c1ccncc1	CC([O-])(O)c1ccncc1	2.985